Bond strengths of NC(=O)CNC(=O)Cc1ccccc1, computed (gas phase, 298.15 K, ±2 kJ/mol):

bond  radicals formed                   bond dissociation enthalpy (kJ/mol)
C-N   [NH2] + O=[C]CNC(=O)Cc1ccccc1     425
C-C   N[C]=O + [CH2]NC(=O)Cc1ccccc1     346
C-N   [CH2]C(N)=O + [NH]C(=O)Cc1ccccc1  400
C-N   [NH]CC(N)=O + O=[C]Cc1ccccc1      410
C-C   NC(=O)CN[C]=O + [CH2]c1ccccc1     327
C-C   [CH2]C(=O)NCC(N)=O + [c]1ccccc1   420
N-H   [NH]C(=O)CNC(=O)Cc1ccccc1 + [H]   478
C-H   NC(=O)[CH]NC(=O)Cc1ccccc1 + [H]   358
N-H   NC(=O)C[N]C(=O)Cc1ccccc1 + [H]    456
C-H   NC(=O)CNC(=O)[CH]c1ccccc1 + [H]   373
C-H   NC(=O)CNC(=O)Cc1[c]cccc1 + [H]    472
C-H   NC(=O)CNC(=O)Cc1c[c]ccc1 + [H]    472
C-H   NC(=O)CNC(=O)Cc1cc[c]cc1 + [H]    473